# Conformers of C=C[C@H](COC)C[C@@H](C=C)c1ccc(Cl)cc1 (computed, isolated molecules, atoms numbered as in the SMILES, hydrogens last, from a machine-learned potential, ±0.4 kJ/mol)

conformer: shape | ΔE (kJ/mol)
1: C1-C2-C3-C4 -114°; C2-C3-C4-O5 179°; C3-C4-O5-C6 -179°; C2-C3-C7-C8 -63°; C3-C7-C8-C9 177° | 0.00
2: C1-C2-C3-C4 111°; C2-C3-C4-O5 57°; C3-C4-O5-C6 180°; C2-C3-C7-C8 -69°; C3-C7-C8-C9 173° | 8.04
3: C1-C2-C3-C4 -115°; C2-C3-C4-O5 177°; C3-C4-O5-C6 -177°; C2-C3-C7-C8 -161°; C3-C7-C8-C9 63° | 9.15
4: C1-C2-C3-C4 113°; C2-C3-C4-O5 -70°; C3-C4-O5-C6 178°; C2-C3-C7-C8 -69°; C3-C7-C8-C9 177° | 9.32
5: C1-C2-C3-C4 -124°; C2-C3-C4-O5 -178°; C3-C4-O5-C6 -180°; C2-C3-C7-C8 76°; C3-C7-C8-C9 174° | 9.55